Isomers, calculated (isolated molecules, 298.15 K, machine-learned potential, ±0.9 kJ/mol):

C5H9BO5

isomer: ΔH relative to the lowest isomer listed (kJ/mol)
O=C1OC[C@H](CO)[C@H]1B(O)O: 0.0
O=C1OC[C@H](CO)[C@@H]1B(O)O: 9.6

C7H10O5

COCOC(=O)/C=C/CC(=O)O: 0.0
COCOC(=O)/C=C\CC(=O)O: 0.7